**Conformers (calculated, isolated molecules, atoms numbered as in the SMILES, hydrogens last, ±0.1 kcal/mol)**

**CO[C@@H](C)O[C@H]1[C@@H](Br)C[C@@H]2C[C@H](Nc3nnno3)N[C@@]21C(C)C**

conformer: shape, energy above the lowest (kcal/mol)
1: C1-O2-C3-C4 -50°; O2-C3-O5-C6 85°; C3-O5-C6-C7 102°; C11-C12-N13-C14 176°; C12-N13-C14-N15 -12°, 0.00
2: C1-O2-C3-C4 85°; O2-C3-O5-C6 71°; C3-O5-C6-C7 105°; C11-C12-N13-C14 -175°; C12-N13-C14-N15 159°, 2.38
3: C1-O2-C3-C4 83°; O2-C3-O5-C6 71°; C3-O5-C6-C7 102°; C11-C12-N13-C14 175°; C12-N13-C14-N15 -165°, 4.36
4: C1-O2-C3-C4 85°; O2-C3-O5-C6 73°; C3-O5-C6-C7 103°; C11-C12-N13-C14 80°; C12-N13-C14-N15 -166°, 4.49
5: C1-O2-C3-C4 82°; O2-C3-O5-C6 75°; C3-O5-C6-C7 106°; C11-C12-N13-C14 -65°; C12-N13-C14-N15 -162°, 5.82

**CO[C@@H](C)O[C@H]1[C@@H](Br)C[C@@H]2C[C@H](Nc3nnno3)N[C@]21C(C)C**

1: C1-O2-C3-C4 81°; O2-C3-O5-C6 65°; C3-O5-C6-C7 136°; C11-C12-N13-C14 174°; C12-N13-C14-N15 159°; hydrogen bond N19-H···O2 2.13 Å, 0.00
2: C1-O2-C3-C4 83°; O2-C3-O5-C6 68°; C3-O5-C6-C7 135°; C11-C12-N13-C14 81°; C12-N13-C14-N15 171°; hydrogen bond N19-H···O2 2.13 Å, 0.22
3: C1-O2-C3-C4 169°; O2-C3-O5-C6 96°; C3-O5-C6-C7 110°; C11-C12-N13-C14 72°; C12-N13-C14-N15 -13°; hydrogen bond N19-H···O5 2.27 Å, 0.31
4: C1-O2-C3-C4 -55°; O2-C3-O5-C6 63°; C3-O5-C6-C7 98°; C11-C12-N13-C14 73°; C12-N13-C14-N15 166°; hydrogen bond N19-H···O5 2.22 Å, 0.37

**CO[C@@H](C)O[C@@H]1CCN[C@@H]1/N=C/[C@H]1CCO[C@](N)(O)C1**

1: C1-O2-C3-C4 176°; O2-C3-O5-C6 103°; C3-O5-C6-C7 -150°; N9-C10-N11-C12 7°; N11-C12-C13-C14 132°; C12 on C13 equatorial; N18 on C17 equatorial; O19 on C17 axial, 0.00
2: C1-O2-C3-C4 177°; O2-C3-O5-C6 105°; C3-O5-C6-C7 -156°; N9-C10-N11-C12 17°; N11-C12-C13-C14 7°; C12 on C13 equatorial; N18 on C17 equatorial; O19 on C17 axial, 0.10
3: C1-O2-C3-C4 178°; O2-C3-O5-C6 109°; C3-O5-C6-C7 -174°; N9-C10-N11-C12 -6°; N11-C12-C13-C14 121°; C12 on C13 equatorial; N18 on C17 equatorial; O19 on C17 axial, 0.42
4: C1-O2-C3-C4 174°; O2-C3-O5-C6 152°; C3-O5-C6-C7 -93°; N9-C10-N11-C12 136°; N11-C12-C13-C14 -120°; C12 on C13 equatorial; N18 on C17 equatorial; O19 on C17 axial, 2.63
5: C1-O2-C3-C4 74°; O2-C3-O5-C6 70°; C3-O5-C6-C7 -158°; N9-C10-N11-C12 119°; N11-C12-C13-C14 173°; C12 on C13 axial; N18 on C17 axial; O19 on C17 equatorial, 3.11

**CO[C@@H](C)O[C@@H]1CCN[C@H]1/N=C\[C@H]1CCO[C@@](N)(O)C1**

1: C1-O2-C3-C4 77°; O2-C3-O5-C6 50°; C3-O5-C6-C7 164°; N9-C10-N11-C12 -162°; N11-C12-C13-C14 107°; C12 on C13 equatorial; N18 on C17 axial; O19 on C17 equatorial, 0.00
2: C1-O2-C3-C4 169°; O2-C3-O5-C6 -84°; C3-O5-C6-C7 -177°; N9-C10-N11-C12 54°; N11-C12-C13-C14 133°; C12 on C13 equatorial; N18 on C17 axial; O19 on C17 equatorial, 2.80
3: C1-O2-C3-C4 177°; O2-C3-O5-C6 118°; C3-O5-C6-C7 -166°; N9-C10-N11-C12 -116°; N11-C12-C13-C14 -66°; C12 on C13 equatorial; N18 on C17 axial; O19 on C17 equatorial, 3.47
4: C1-O2-C3-C4 66°; O2-C3-O5-C6 -70°; C3-O5-C6-C7 -95°; N9-C10-N11-C12 -147°; N11-C12-C13-C14 116°, 3.66
5: C1-O2-C3-C4 178°; O2-C3-O5-C6 114°; C3-O5-C6-C7 -167°; N9-C10-N11-C12 -68°; N11-C12-C13-C14 106°, 5.08

**CO[C@@H](C)O[C@@H]1CCSO1**

1: C1-O2-C3-C4 -54°; O2-C3-O5-C6 70°; C3-O5-C6-C7 -177°, 0.00
2: C1-O2-C3-C4 174°; O2-C3-O5-C6 131°; C3-O5-C6-C7 180°, 0.27
3: C1-O2-C3-C4 87°; O2-C3-O5-C6 66°; C3-O5-C6-C7 178°, 0.65
4: C1-O2-C3-C4 166°; O2-C3-O5-C6 -50°; C3-O5-C6-C7 -153°, 1.51

**CO[C@@H](C)O[C@@H]1NC[C@@H](/C=N/O)S1**

1: C1-O2-C3-C4 171°; O2-C3-O5-C6 -60°; C3-O5-C6-N7 -108°; C8-C9-C10-N11 -121°; C10-N11-O12-H27 179°, 0.00
2: C1-O2-C3-C4 176°; O2-C3-O5-C6 117°; C3-O5-C6-N7 -163°; C8-C9-C10-N11 -124°; C10-N11-O12-H27 178°, 1.13
3: C1-O2-C3-C4 87°; O2-C3-O5-C6 64°; C3-O5-C6-N7 -174°; C8-C9-C10-N11 -125°; C10-N11-O12-H27 179°, 1.56
4: C1-O2-C3-C4 -56°; O2-C3-O5-C6 63°; C3-O5-C6-N7 -169°; C8-C9-C10-N11 -4°; C10-N11-O12-H27 -179°, 1.88
5: C1-O2-C3-C4 174°; O2-C3-O5-C6 149°; C3-O5-C6-N7 -88°; C8-C9-C10-N11 -122°; C10-N11-O12-H27 179°, 1.99